## Bond lengths and angles of CS[C@H]1C[C@H](Br)[C@@H]2CC[C@@H](C(F)F)[C@@H]21 (calculated, gas phase, atoms numbered as in the SMILES, hydrogens last)

bond: length (Å)
C1-S2: 1.800
S2-C3: 1.814
C3-C4: 1.532
C4-C5: 1.520
C5-Br6: 1.947
C5-C7: 1.528
C7-C8: 1.535
C8-C9: 1.524
C9-C10: 1.528
C10-C11: 1.503
C11-F12: 1.362
C11-F13: 1.366
C10-C14: 1.541
C14-C3: 1.543
C14-C7: 1.563

angle: value (degrees)
C1-S2-C3: 99.5
S2-C3-C4: 108.3
S2-C3-C14: 113.1
C4-C3-C14: 104.0
C3-C4-C5: 102.1
C4-C5-Br6: 112.8
C4-C5-C7: 104.8
Br6-C5-C7: 114.4
C5-C7-C8: 116.1
C5-C7-C14: 103.9
C8-C7-C14: 105.1
C7-C8-C9: 103.8
C8-C9-C10: 102.0
C9-C10-C11: 113.9